## Enthalpies of isomers (computed, gas phase, 298.15 K)

### C9H13N (±0.8 kJ/mol)

| isomer | ΔH relative to the lowest isomer listed (kJ/mol) |
| --- | --- |
| C/C(=C\CC#N)C1CCC1 | 0.0 |
| C/C(=C/CC#N)C1CCC1 | 2.8 |

### C13H25N3O5S (±1.3 kJ/mol)

| isomer | ΔH relative to the lowest isomer listed (kJ/mol) |
| --- | --- |
| CO[C@@]1(S(N)(=O)=O)CCC[C@@](O)(NC(=O)C2CCNCC2)C1 | 0.0 |
| CO[C@@]1(S(N)(=O)=O)CCC[C@](O)(NC(=O)C2CCNCC2)C1 | 1.4 |

### C10H13NO (±2 kJ/mol)

| isomer | ΔH relative to the lowest isomer listed (kJ/mol) |
| --- | --- |
| CC(C)(C)c1cccc(C=O)n1 | 0.0 |
| Cc1ccc(C=O)cc1N(C)C | 49.5 |
| OCC/C=C/Cc1ccncc1 | 82.8 |
| C[C@H]1C[C@@H](/C=C/c2cnco2)C1 | 149.7 |

### C5H9NO2S (±0.8 kJ/mol)

| isomer | ΔH relative to the lowest isomer listed (kJ/mol) |
| --- | --- |
| CS[C@@H]1C[C@@H](N)OC1=O | 0.0 |
| CS[C@@H]1C[C@H](N)OC1=O | 0.6 |

### C13H22BClFNO7 (±1.4 kJ/mol)

| isomer | ΔH relative to the lowest isomer listed (kJ/mol) |
| --- | --- |
| CCOC[C@@H]1[C@@H](B(O)O)CCN[C@H]1OC[C@@]1(CF)O[C@@]1(Cl)C(=O)O | 0.0 |
| CCOC[C@@H]1[C@@H](OC[C@@]2(CF)O[C@]2(Cl)C(=O)O)NCC[C@@H]1B(O)O | 1.3 |
| CCOC[C@@H]1[C@@H](B(O)O)CCN[C@H]1OC[C@@]1(CF)O[C@]1(Cl)C(=O)O | 10.5 |
| CCOC[C@@H]1[C@@H](B(O)O)CCN[C@H]1OC[C@]1(CF)O[C@]1(Cl)C(=O)O | 14.2 |

### C9H10OS (±0.9 kJ/mol)

| isomer | ΔH relative to the lowest isomer listed (kJ/mol) |
| --- | --- |
| C#C/C=C\S[C@@H](C=C)[C@H]1CO1 | 0.0 |
| C#C/C=C\S[C@@H](C=C)[C@@H]1CO1 | 1.4 |
| C#C/C=C/S[C@@H](C=C)[C@H]1CO1 | 2.9 |
| C#C/C=C/S[C@@H](C=C)[C@@H]1CO1 | 4.6 |

### C5H10BNO2 (±0.8 kJ/mol)

| isomer | ΔH relative to the lowest isomer listed (kJ/mol) |
| --- | --- |
| C=CC[C@@H]1N[C@@H]1B(O)O | 0.0 |
| C=CC[C@@H]1N[C@H]1B(O)O | 5.7 |

### C5H6ClNO3 (±0.8 kJ/mol)

| isomer | ΔH relative to the lowest isomer listed (kJ/mol) |
| --- | --- |
| O=C(O)CC(=O)/N=C/CCl | 0.0 |
| O=C(O)CC(=O)/N=C\CCl | 2.2 |